Vibrations (computed, gas phase, harmonic)

Cc1nc([C@H](C)[C@@H]2CC[C@H]3CCCO[C@H]3CCN2)cnc1C(=O)O, C18H27N3O3

Harmonic vibrations (cm^-1): 14, 28, 40, 46, 73, 101, 110, 128, 163, 165, 181, 186, 198, 226, 245, 260, 271, 283, 300, 306, 324, 345, 350, 366, 406, 424, 433, 463, 475, 484, 519, 524, 545, 573, 588, 596, 612, 625, 663, 707, 735, 739, 758, 766, 784, 821, 833, 846, 880, 891, 910, 913, 927, 936, 945, 961, 980, 1006, 1014, 1019, 1032, 1050, 1056, 1062, 1070, 1079, 1105, 1114, 1124, 1136, 1159, 1173, 1180, 1192, 1202, 1208, 1222, 1234, 1251, 1257, 1276, 1278, 1280, 1309, 1312, 1316, 1328, 1336, 1349, 1350, 1366, 1377, 1380, 1384, 1390, 1391, 1407, 1410, 1414, 1417, 1418, 1421, 1428, 1438, 1464, 1475, 1484, 1484, 1488, 1493, 1497, 1506, 1508, 1513, 1518, 1519, 1533, 1588, 1613, 1830, 2934, 2997, 3001, 3012, 3019, 3024, 3030, 3033, 3042, 3043, 3048, 3057, 3059, 3061, 3062, 3064, 3084, 3092, 3094, 3102, 3117, 3122, 3134, 3160, 3207, 3524, 3619
Zero-point energy: 12.085 eV
Entropy at 298.15 K (vibrations below 60 cm^-1 counted as 60): 637.6 J/(mol K)
Rotational constants (GHz): 0.548, 0.104, 0.102

CN(CCOc1ccc2cn[nH]c2c1P(C)C)C1CCC1, C16H24N3OP

Harmonic vibrations (cm^-1): 17, 32, 42, 60, 71, 100, 102, 139, 155, 163, 170, 190, 201, 214, 222, 238, 246, 262, 272, 301, 307, 337, 352, 377, 391, 421, 471, 481, 490, 517, 564, 601, 624, 652, 674, 679, 692, 730, 754, 778, 783, 795, 802, 838, 858, 873, 882, 895, 917, 925, 932, 947, 953, 963, 971, 980, 988, 1022, 1048, 1070, 1095, 1103, 1119, 1132, 1136, 1169, 1171, 1201, 1219, 1233, 1252, 1257, 1258, 1262, 1272, 1280, 1304, 1310, 1311, 1316, 1327, 1332, 1340, 1344, 1377, 1382, 1411, 1435, 1452, 1461, 1462, 1474, 1477, 1480, 1487, 1490, 1497, 1501, 1502, 1513, 1516, 1524, 1539, 1621, 1658, 2912, 2921, 2939, 3023, 3024, 3038, 3059, 3064, 3067, 3073, 3081, 3103, 3111, 3118, 3122, 3124, 3127, 3131, 3138, 3144, 3191, 3221, 3250, 3674
Zero-point energy: 10.426 eV
Entropy at 298.15 K (vibrations below 60 cm^-1 counted as 60): 627.5 J/(mol K)
Rotational constants (GHz): 0.490, 0.174, 0.162

CCO[C@H]1CCCN[C@H]1SC[C@H]1C[C@](C#N)(OCC)CCN1, C16H29N3O2S

Harmonic vibrations (cm^-1): 16, 26, 28, 42, 48, 70, 78, 83, 109, 117, 129, 145, 171, 176, 199, 210, 217, 232, 256, 281, 285, 316, 323, 331, 338, 375, 403, 418, 421, 441, 447, 486, 516, 520, 563, 576, 604, 660, 679, 694, 772, 788, 795, 803, 804, 834, 843, 849, 856, 888, 893, 903, 923, 926, 950, 956, 965, 1000, 1004, 1014, 1051, 1070, 1080, 1083, 1086, 1108, 1119, 1122, 1128, 1140, 1145, 1149, 1158, 1190, 1206, 1208, 1212, 1232, 1246, 1247, 1257, 1271, 1278, 1299, 1324, 1335, 1336, 1342, 1347, 1355, 1358, 1370, 1382, 1384, 1391, 1392, 1394, 1404, 1414, 1419, 1422, 1427, 1465, 1474, 1479, 1483, 1491, 1494, 1495, 1496, 1499, 1500, 1502, 1506, 1518, 1525, 1530, 2275, 2991, 3012, 3022, 3028, 3030, 3033, 3039, 3040, 3044, 3044, 3045, 3050, 3058, 3064, 3077, 3086, 3086, 3090, 3090, 3095, 3109, 3117, 3120, 3123, 3133, 3137, 3137, 3484, 3513
Zero-point energy: 12.231 eV
Entropy at 298.15 K (vibrations below 60 cm^-1 counted as 60): 677.0 J/(mol K)
Rotational constants (GHz): 0.587, 0.119, 0.110

CCO[C@H]1CCCN[C@H]1SC[C@@H]1C[C@](C#N)(OCC)CCN1, C16H29N3O2S

Harmonic vibrations (cm^-1): 19, 24, 36, 50, 55, 60, 75, 88, 104, 110, 118, 146, 162, 182, 206, 229, 244, 252, 268, 272, 294, 297, 315, 324, 332, 364, 369, 377, 400, 452, 456, 481, 514, 551, 564, 583, 607, 644, 693, 698, 733, 768, 824, 828, 830, 841, 848, 858, 889, 893, 896, 917, 935, 938, 956, 977, 994, 1005, 1008, 1026, 1046, 1069, 1072, 1082, 1095, 1117, 1128, 1134, 1141, 1151, 1156, 1162, 1187, 1188, 1190, 1207, 1212, 1217, 1246, 1255, 1261, 1273, 1297, 1298, 1309, 1312, 1322, 1333, 1348, 1353, 1364, 1368, 1374, 1375, 1390, 1393, 1395, 1400, 1404, 1409, 1432, 1445, 1449, 1477, 1480, 1483, 1492, 1492, 1495, 1495, 1500, 1502, 1509, 1509, 1532, 1533, 1571, 2290, 2994, 3007, 3017, 3018, 3024, 3030, 3033, 3037, 3040, 3041, 3046, 3048, 3050, 3051, 3053, 3060, 3079, 3087, 3094, 3095, 3103, 3106, 3108, 3130, 3132, 3136, 3140, 3374, 3493
Zero-point energy: 12.232 eV
Entropy at 298.15 K (vibrations below 60 cm^-1 counted as 60): 679.3 J/(mol K)
Rotational constants (GHz): 0.429, 0.131, 0.123